Calculated positions (Å) and forces (eV/Å, ±0.009), a distorted molecule. Atoms in the order of the SMILES, hydrogens last

CCC(=O)OC[S@@](C)=O

Energy above the relaxed shape: 0.400 eV

Positions:
C1 0.936 2.054 1.921
C2 -0.054 0.946 1.689
C3 -0.361 0.714 0.229
O4 0.104 1.394 -0.706
O5 -1.178 -0.340 0.071
C6 -1.532 -0.631 -1.191
S7 -0.735 -2.155 -1.882
C8 1.007 -1.641 -1.558
O9 -0.962 -3.293 -0.962
H10 1.867 1.882 1.458
H11 1.104 2.252 2.959
H12 0.542 3.019 1.473
H13 0.303 0.055 2.074
H14 -1.031 1.112 2.164
H15 -2.581 -0.975 -1.250
H16 -1.326 0.140 -1.924
H17 1.191 -0.714 -2.086
H18 1.090 -1.478 -0.474
H19 1.659 -2.428 -1.919

Forces:
C1 -1.595 2.012 -0.700
C2 -1.094 1.313 -0.935
C3 1.862 2.099 -1.479
O4 -1.355 -1.823 2.113
O5 0.376 0.636 1.735
C6 -1.114 -1.971 -2.621
S7 1.203 0.200 0.306
C8 -0.872 0.181 0.143
O9 -0.270 0.110 -0.010
H10 1.032 -0.406 -0.579
H11 0.003 -0.098 0.680
H12 0.456 -1.082 0.494
H13 0.631 -1.970 0.791
H14 0.318 0.119 0.047
H15 0.321 0.554 0.331
H16 -0.008 0.307 0.059
H17 0.090 0.174 -0.111
H18 0.089 -0.255 -0.392
H19 -0.074 -0.100 0.125

Bond to hydrogen, length, relaxed length, force on H away from its neighbour:
C1–H10 1.054 1.087 1.232
C1–H11 1.070 1.088 0.642
C1–H12 1.135 1.088 -1.274
C2–H13 1.034 1.091 2.210
C2–H14 1.099 1.091 -0.244
C6–H15 1.106 1.087 -0.495
C6–H16 1.084 1.089 0.177
C8–H17 1.083 1.089 0.218
C8–H18 1.099 1.089 -0.418
C8–H19 1.084 1.086 -0.014